A molecule relaxed and distorted, calculated positions (Å). Atoms in the order of the SMILES, hydrogens last

CC(=O)NCN(C=O)CF

Relaxed:
19
positions
C -2.855 0.514 0.586
C -1.455 0.795 0.109
O -1.218 1.217 -1.011
N -0.457 0.552 1.006
C 0.912 0.638 0.578
N 1.309 -0.467 -0.280
C 1.453 -1.692 0.298
O 1.220 -1.911 1.468
C 1.608 -0.248 -1.645
F 2.892 0.266 -1.793
H -2.906 0.314 1.654
H -3.238 -0.347 0.042
H -3.481 1.367 0.343
H -0.653 -0.007 1.817
H 1.053 1.556 0.018
H 1.542 0.641 1.463
H 1.787 -2.468 -0.404
H 0.914 0.474 -2.065
H 1.574 -1.194 -2.182

196.7 kcal/mol higher:
19
positions
C -2.865 0.616 0.355
C -1.423 0.692 -0.017
O -1.267 1.014 -1.055
N -0.334 0.537 0.921
C 1.016 0.671 0.702
N 1.349 -0.458 -0.371
C 1.352 -1.667 0.416
O 1.172 -1.957 1.447
C 1.471 -0.310 -1.712
F 2.894 0.247 -1.685
H -2.810 0.313 1.793
H -3.172 -0.440 -0.021
H -3.478 1.208 0.340
H -0.543 -0.091 1.858
H 0.996 1.374 0.066
H 1.497 0.564 1.490
H 1.725 -2.407 -0.344
H 0.827 0.520 -2.070
H 1.598 -1.337 -2.206